# Geometry of O=C(N[C@@H]1CSC[C@@H]2CCCC[C@H]21)[C@@H]1CCNC1, C14H24N2OS (computed, gas phase, Å, at the energy minimum)

Rotational constants (GHz): 0.653, 0.208, 0.167

42
C14H24N2OS
O -1.68 -1.60 0.21
H -3.11 -3.48 -3.65
H 3.37 -0.27 2.52
C 3.59 0.44 1.72
C 1.41 1.67 2.08
N -1.57 -3.54 -2.25
H 3.50 -1.08 0.19
H 3.36 0.56 -0.41
C -2.98 -3.34 -2.57
C -3.32 -1.88 -2.19
H -1.07 1.07 -1.34
H 1.21 3.39 3.37
H -1.92 -0.29 -2.78
C 3.06 -0.11 0.40
C 0.87 1.12 0.75
H 1.18 -0.59 -0.53
H -3.61 -4.07 -2.06
C 2.93 1.77 2.04
H -2.45 2.13 1.02
H 1.12 0.96 2.87
N -1.13 0.47 -0.53
C -1.38 2.29 1.03
H 3.22 2.51 1.28
H 0.02 -2.17 -2.15
H 1.24 -0.95 1.18
H -3.80 -1.85 -1.21
H 1.14 1.84 -0.04
C -1.95 -1.17 -2.13
H 1.05 3.76 1.65
C 0.81 3.03 2.43
H -1.14 3.03 0.26
H 4.67 0.55 1.68
C -1.59 -0.79 -0.71
C 1.54 -0.22 0.43
C -0.96 -2.27 -2.60
H -1.50 -3.64 -1.24
H -3.99 -1.41 -2.91
S -0.98 2.97 2.65
H 3.29 2.16 3.00
C -0.66 0.98 0.74
H -0.95 0.24 1.49
H -0.86 -2.21 -3.69